Bond strengths (calculated, isolated molecules, 298.15 K, ±0.02 eV)

O=CC(OCCF)C(=O)c1cnnnc1

bond	radicals formed	bond dissociation enthalpy (eV)
C-C	[CH]=O + O=C([CH]OCCF)c1cnnnc1	2.776
C-C	O=C[CH]OCCF + O=[C]c1cnnnc1	2.923
C-O	O=C[CH]C(=O)c1cnnnc1 + [O]CCF	3.231
C-H	O=C[C](OCCF)C(=O)c1cnnnc1 + [H]	3.359
C-O	[O]C(C=O)C(=O)c1cnnnc1 + [CH2]CF	3.761
C-C	[CH2]OC(C=O)C(=O)c1cnnnc1 + [CH2]F	3.932
C-H	O=[C]C(OCCF)C(=O)c1cnnnc1 + [H]	3.951
C-C	O=[C]C(C=O)OCCF + [c]1cnnnc1	4.097
C-H	O=CC(O[CH]CF)C(=O)c1cnnnc1 + [H]	4.211
C-H	O=CC(OC[CH]F)C(=O)c1cnnnc1 + [H]	4.392
C-H	O=CC(OCCF)C(=O)c1[c]nnnc1 + [H]	4.721
C-F	[CH2]COC(C=O)C(=O)c1cnnnc1 + [F]	4.891

O=CC(S)c1ccoc1

bond	radicals formed	bond dissociation enthalpy (eV)
C-S	O=C[CH]c1ccoc1 + [SH]	2.341
C-C	[CH]=O + S[CH]c1ccoc1	2.947
C-H	O=C[C](S)c1ccoc1 + [H]	3.180
S-H	O=CC([S])c1ccoc1 + [H]	3.817
C-C	O=C[CH]S + [c]1ccoc1	3.885
C-H	O=[C]C(S)c1ccoc1 + [H]	3.933
C-H	O=CC(S)c1c[c]oc1 + [H]	5.202
C-H	O=CC(S)c1[c]occ1 + [H]	5.210
C-H	O=CC(S)c1[c]coc1 + [H]	5.214